Computed reaction energies (gas phase, 298.15 K, ±1.7 to 3 kJ/mol):

reaction: heat of reaction (kJ/mol)
CC(O[N+](=O)[O-])c1ccc(Cl)cc1 + ClCl (chlorine) → CC(O[N+](=O)[O-])c1ccc(Cl)cc1Cl + Cl (hydrogen chloride): -119.4
C=CC1CCCC1C + C (methane) → C=C (ethylene) + CC1CCCC1C: 23.6
NCN1CCOC(C=O)C1 + C (methane) → C=O (formaldehyde) + CC1CN(CN)CCO1: 31.4
O=C(NCBr)c1cccc(C2CC2)c1 + [H][H] (hydrogen) → CC(C)c1cccc(C(=O)NCBr)c1: -153.6
ClCBr + ClCl (chlorine) → ClC(Cl)Br + Cl (hydrogen chloride): -96.7
OCC(S)Br + N (ammonia) → NC(S)CO + Br (hydrogen bromide): 3.0
N#CC1CC=CCC1 + C (methane) → C#N (hydrogen cyanide) + CC1CC=CCC1: 39.2
FC(F)(F)C1CCN(Br)CC1 + ClCl (chlorine) → FC(F)(F)C1CCN(Br)CC1Cl + Cl (hydrogen chloride): -111.2